## Proton affinities (computed, gas phase, 298.15 K, ±0.6 kcal/mol)

### C#CCC(=O)OC(=O)CC#C

ion formed	atom	proton affinity (kcal/mol)
C#CCC(=O)OC(=[OH+])CC#C	O	193.0

### CC(=O)Oc1ccc2cc(OC(C)=O)oc2c1

ion formed	atom	proton affinity (kcal/mol)
CC(=O)Oc1cc2ccc(OC(C)=[OH+])cc2o1	O	203.7
CC(=O)Oc1ccc2cc(OC(C)=[OH+])oc2c1	O	196.6
CC(=O)Oc1cc2ccc([OH+]C(C)=O)cc2o1	O	184.7

### N#CC(CCc1ccccc1)c1ccc(N)cc1

ion formed	atom	proton affinity (kcal/mol)
N#CC(CCc1ccccc1)c1ccc([NH3+])cc1	N	209.9
[NH+]#CC(CCc1ccccc1)c1ccc(N)cc1	N	202.8

### O=C(O)c1csc(C(=O)O)n1

ion formed	atom	proton affinity (kcal/mol)
O=C(O)c1csc(C(=O)O)[nH+]1	N	210.3
O=C(O)c1nc(C(O)=[OH+])cs1	O	197.9
O=C(O)c1csc(C(O)=[OH+])n1	O	193.5
O=C([OH2+])c1csc(C(=O)O)n1	O	178.1
O=C(O)c1csc(C(=O)[OH2+])n1	O	174.6

### c1cc2c(nn1)OCN2

ion formed	atom	proton affinity (kcal/mol)
c1cc2c(n[nH+]1)OCN2	N	233.4
c1cc2c([nH+]n1)OCN2	N	226.0
c1cc2c(nn1)OC[NH2+]2	N	193.0
c1cc2c(nn1)[OH+]CN2	O	173.8

### C(C=CC1CO1)=CCc1ccccc1

ion formed	atom	proton affinity (kcal/mol)
C(C=CC1C[OH+]1)=CCc1ccccc1	O	198.5

### CC(C)(C)N1CCC(C(F)(F)F)C1

ion formed	atom	proton affinity (kcal/mol)
CC(C)(C)[NH+]1CCC(C(F)(F)F)C1	N	230.9

### COC(=O)CCc1cccc(C(C)C)c1

ion formed	atom	proton affinity (kcal/mol)
COC(=[OH+])CCc1cccc(C(C)C)c1	O	208.7
C[OH+]C(=O)CCc1cccc(C(C)C)c1	O	192.4